# Enthalpies of homolysis, computed (isolated molecules, 298.15 K, some bonds left out, ±0.02 eV)

## CN(C)CC(=O)OC(=O)CN

bond	radicals formed	enthalpy of homolysis (eV)
C-N	C[N]C + [CH2]C(=O)OC(=O)CN	3.339
C-H	CN(C)[CH]C(=O)OC(=O)CN + [H]	3.480
C-N	[CH3] + C[N]CC(=O)OC(=O)CN	3.507
C-H	CN(C)CC(=O)OC(=O)[CH]N + [H]	3.555
C-C	[CH2]N(C)C + NCC(=O)O[C]=O	3.591
C-N	[CH2]C(=O)OC(=O)CN(C)C + [NH2]	3.677
C-C	CN(C)CC(=O)O[C]=O + [CH2]N	3.707
C-H	[CH2]N(C)CC(=O)OC(=O)CN + [H]	4.105
N-H	CN(C)CC(=O)OC(=O)C[NH] + [H]	4.385

## CN(C)CC(=O)OC(=O)COC(F)(F)F

bond	radicals formed	enthalpy of homolysis (eV)
C-N	C[N]C + [CH2]C(=O)OC(=O)COC(F)(F)F	3.291
C-H	CN(C)[CH]C(=O)OC(=O)COC(F)(F)F + [H]	3.441
C-N	[CH3] + C[N]CC(=O)OC(=O)COC(F)(F)F	3.509
C-C	[CH2]N(C)C + O=[C]OC(=O)COC(F)(F)F	3.643
C-C	CN(C)CC(=O)O[C]=O + [CH2]OC(F)(F)F	3.801
C-O	[CH2]C(=O)OC(=O)CN(C)C + [O]C(F)(F)F	3.983
C-O	CN(C)C[C]=O + [O]C(=O)COC(F)(F)F	3.990
C-H	CN(C)CC(=O)OC(=O)[CH]OC(F)(F)F + [H]	3.992
C-H	[CH2]N(C)CC(=O)OC(=O)COC(F)(F)F + [H]	4.080
C-O	CN(C)CC(=O)OC(=O)C[O] + F[C](F)F	4.482
C-F	CN(C)CC(=O)OC(=O)CO[C](F)F + [F]	5.564